Conformers of CS(=O)(=O)C/C=C/c1cccc(S)c1 (calculated, isolated molecules, atoms numbered as in the SMILES, hydrogens last, ±0.1 kcal/mol)

conformer	shape	energy above the lowest (kcal/mol)
1	C1-S2-C5-C6 65°; S2-C5-C6-C7 -117°; C6-C7-C8-C9 162°; C11-C12-S13-H25 178°	0.00
2	C1-S2-C5-C6 -66°; S2-C5-C6-C7 117°; C6-C7-C8-C9 17°; C11-C12-S13-H25 3°	0.03
3	C1-S2-C5-C6 -65°; S2-C5-C6-C7 116°; C6-C7-C8-C9 170°; C11-C12-S13-H25 -177°	0.10
4	C1-S2-C5-C6 65°; S2-C5-C6-C7 -118°; C6-C7-C8-C9 163°; C11-C12-S13-H25 -4°	0.15
5	C1-S2-C5-C6 -64°; S2-C5-C6-C7 116°; C6-C7-C8-C9 171°; C11-C12-S13-H25 -2°	0.20